Computed bond dissociation enthalpy by substituent (gas phase, 298.15 K, machine-learned potential, ±0.6 kcal/mol)

substituent,molecule,product,bond dissociation enthalpy (kcal/mol)
fluoro,O=C1CC(c2ccccc2)CN1F,O=C1[CH]C(c2ccccc2)CN1F + [H],94.6
bromo,O=C1CC(c2ccccc2)CN1Br,O=C1[CH]C(c2ccccc2)CN1Br + [H],95.2
hydroxymethyl,O=C1CC(c2ccccc2)CN1CO,O=C1[CH]C(c2ccccc2)CN1CO + [H],95.0
acetyl,CC(=O)N1CC(c2ccccc2)CC1=O,CC(=O)N1CC(c2ccccc2)[CH]C1=O + [H],94.6
amino,NN1CC(c2ccccc2)CC1=O,NN1CC(c2ccccc2)[CH]C1=O + [H],95.0
trifluoromethyl,O=C1CC(c2ccccc2)CN1C(F)(F)F,O=C1[CH]C(c2ccccc2)CN1C(F)(F)F + [H],95.0
carboxy,O=C(O)N1CC(c2ccccc2)CC1=O,O=C(O)N1CC(c2ccccc2)[CH]C1=O + [H],94.5
methoxy,CON1CC(c2ccccc2)CC1=O,CON1CC(c2ccccc2)[CH]C1=O + [H],94.8